**Enthalpies of isomers (computed, gas phase, 298.15 K)**

C15H23BrFNO3Si (±1.3 kJ/mol)

| isomer | enthalpy above the lowest of these (kJ/mol) |
| --- | --- |
| C=C[C@]1(CBr)[C@@](O)(CCC(=O)OCC)[C@]1(C#N)[Si](C)(C)CF | 0.0 |
| C=C[C@]1(CBr)[C@](O)(CCC(=O)OCC)[C@@]1(C#N)[Si](C)(C)CF | 3.0 |
| C=C[C@]1(CBr)[C@](O)(CCC(=O)OCC)[C@]1(C#N)[Si](C)(C)CF | 21.5 |
| C=C[C@]1(CBr)[C@@](O)(CCC(=O)OCC)[C@@]1(C#N)[Si](C)(C)CF | 22.0 |

C17H27NS (±1.2 kJ/mol)

| isomer | enthalpy above the lowest of these (kJ/mol) |
| --- | --- |
| C=C[C@H]1CCCC[C@@H]1/C=C/[C@@H]1C[C@@H]2CCCS[C@@H]2N1 | 0.0 |
| C=C[C@H]1CCCC[C@@H]1/C=C/[C@H]1C[C@@H]2CCCS[C@H]2N1 | 7.6 |
| C=C[C@H]1CCCC[C@H]1/C=C/[C@@H]1C[C@@H]2CCCS[C@H]2N1 | 9.9 |
| C=C[C@H]1CCCC[C@H]1/C=C\[C@H]1C[C@H]2CCCS[C@@H]2N1 | 10.2 |

C13H24FNO (±1.1 kJ/mol)

| isomer | enthalpy above the lowest of these (kJ/mol) |
| --- | --- |
| CCO[C@H]1C[C@H](C)C[C@@H]2CCN[C@H](F)C[C@H]21 | 0.0 |
| CCO[C@H]1C[C@@H](C)C[C@H]2CCN[C@@H](F)C[C@@H]21 | 9.2 |
| CCO[C@H]1C[C@H](C)C[C@H]2CCN[C@@H](F)C[C@H]21 | 18.1 |
| CCO[C@H]1C[C@H](C)C[C@H]2CCN[C@H](F)C[C@@H]21 | 21.1 |

C17H28N2O2S2 (±1.4 kJ/mol)

| isomer | enthalpy above the lowest of these (kJ/mol) |
| --- | --- |
| CN[C@H]1CO[C@H](C(=O)[C@@H]2CSC[C@](CC#N)(C(C)(C)C)C2)SC1 | 0.0 |
| CN[C@H]1CO[C@H](C(=O)[C@@H]2CSC[C@@](CC#N)(C(C)(C)C)C2)SC1 | 17.5 |
| CN[C@H]1CO[C@@H](C(=O)[C@H]2CSC[C@](CC#N)(C(C)(C)C)C2)SC1 | 19.2 |

C13H17NO2 (±1.1 kJ/mol)

| isomer | enthalpy above the lowest of these (kJ/mol) |
| --- | --- |
| CC(=O)O/C=C/N(C)CCc1ccccc1 | 0.0 |
| CC(=O)O/C=C\N(C)CCc1ccccc1 | 1.7 |

C6H9ClO2S (±0.8 kJ/mol)

| isomer | enthalpy above the lowest of these (kJ/mol) |
| --- | --- |
| C[S@](=O)[C@@H]1CC[C@@H](Cl)C1=O | 0.0 |
| C[S@](=O)[C@H]1CC[C@H](Cl)C1=O | 1.4 |
| C[S@](=O)[C@H]1CC[C@@H](Cl)C1=O | 3.7 |
| C[S@](=O)[C@@H]1CC[C@H](Cl)C1=O | 7.1 |

C3H7NS2 (±0.7 kJ/mol)

| isomer | enthalpy above the lowest of these (kJ/mol) |
| --- | --- |
| CS[C@H]1C[N@@]1S | 0.0 |
| CS[C@H]1C[N@]1S | 3.4 |

C4H10O2Si (±1.4 kJ/mol)

| isomer | enthalpy above the lowest of these (kJ/mol) |
| --- | --- |
| O=C(C[SiH3])CCO | 0.0 |
| COC[SiH2][C@H]1CO1 | 183.1 |